# Geometry and vibrations, computed (gas phase, Å, at the energy minimum)

## COC(=O)[C@@H]1C[C@@H]2CC[C@@H]2[C@H]1[C@@H](O)c1cncc(O)n1, C14H18N2O4

38
COC(=O)[C@@H]1C[C@@H]2CC[C@@H]2[C@H]1[C@@H](O)c1cncc(O)n1
H -3.958 -0.969 -1.918
C -2.447 -0.669 -0.263
H -2.293 -1.388 -2.341
H -4.101 -2.887 -0.379
N 1.868 3.216 -1.313
H 2.641 1.980 2.663
C -0.689 -2.269 0.150
C -3.097 -2.693 -0.748
H -0.257 -3.016 0.815
C -3.020 -1.359 -1.530
C 0.630 2.731 -1.170
C -1.096 0.055 -0.368
H -2.725 -3.588 -1.245
H 4.120 -1.143 1.430
C 1.307 -0.755 -0.077
O 1.654 -0.524 -1.209
H -0.033 2.808 -2.021
H 3.759 -1.684 -0.234
H -3.188 -0.082 0.276
H 3.694 3.479 -0.369
H -0.156 -0.644 1.458
C -2.193 -2.075 0.340
C -0.119 -0.860 0.390
C 3.553 -0.939 0.529
C 2.684 3.105 -0.276
C -1.144 1.492 0.169
H -0.774 0.100 -1.412
O -1.570 1.528 1.514
H -1.878 2.049 -0.418
H -0.473 -2.564 -0.880
O 2.176 -0.990 0.922
O 3.109 2.427 1.949
H -0.770 1.587 2.050
H -2.486 -2.232 1.377
H 3.796 0.047 0.138
N 1.023 2.059 1.071
C 0.206 2.146 0.013
C 2.248 2.523 0.919

Vibrational wavenumbers, cm⁻¹: 27, 36, 49, 54, 74, 97, 117, 155, 164, 180, 195, 206, 210, 250, 276, 301, 350, 356, 380, 402, 420, 454, 465, 505, 519, 578, 603, 634, 662, 692, 723, 734, 761, 771, 777, 808, 840, 876, 890, 910, 926, 939, 953, 962, 975, 994, 1029, 1032, 1044, 1056, 1081, 1087, 1122, 1130, 1143, 1161, 1169, 1185, 1189, 1197, 1216, 1225, 1234, 1244, 1254, 1255, 1267, 1278, 1284, 1295, 1304, 1326, 1329, 1348, 1359, 1362, 1375, 1414, 1443, 1478, 1479, 1484, 1494, 1498, 1506, 1506, 1508, 1598, 1648, 1784, 3034, 3041, 3053, 3060, 3062, 3064, 3078, 3080, 3099, 3109, 3113, 3129, 3144, 3177, 3190, 3200, 3754, 3789
Zero-point energy: 8.545 eV
Entropy at 298.15 K (vibrations below 60 cm^-1 counted as 60): 574.9 J/(mol K)
Rotational constants (GHz): 0.606, 0.265, 0.225

## COC(=O)[C@@H]1C[C@@H]2CC[C@H]2[C@@H]1[C@@H](O)c1cncc(O)n1, C14H18N2O4

38
COC(=O)[C@@H]1C[C@@H]2CC[C@H]2[C@@H]1[C@@H](O)c1cncc(O)n1
H 4.142 -1.304 3.031
O 0.790 -1.721 -1.015
H 1.760 0.103 -1.105
H 4.887 0.321 3.060
H 1.332 -1.963 -0.251
H -0.062 -1.378 2.729
C 0.747 -0.314 -1.039
C -1.508 0.042 1.981
O 3.016 0.288 2.313
H -2.957 -1.620 2.008
H -0.163 3.551 -3.292
C -1.328 0.877 -4.469
C -0.195 -0.298 2.654
C 0.013 0.098 -2.290
N -1.319 -0.416 -4.196
C 2.103 -0.421 1.642
C -2.790 -0.224 0.316
O 2.339 -1.529 1.210
H 0.983 1.332 1.843
C -1.269 -0.388 0.557
C 0.026 0.299 0.170
H -1.624 1.132 1.984
C 0.786 0.297 1.572
H -1.078 -1.465 0.572
H 4.730 -0.580 1.525
C 4.278 -0.371 2.491
C -0.644 -0.810 -3.104
C -2.937 -0.543 1.843
H -0.151 1.347 -0.077
C -0.653 1.785 -3.643
H -1.863 1.221 -5.342
O -0.683 3.094 -3.963
H -3.269 -0.888 -0.399
H -0.625 -1.864 -2.878
N 0.006 1.412 -2.568
H -3.066 0.810 0.110
H -0.012 0.153 3.628
H -3.742 -0.066 2.395

Vibrational wavenumbers, cm⁻¹: 16, 27, 30, 44, 76, 128, 144, 164, 167, 198, 217, 220, 246, 269, 287, 312, 319, 362, 392, 435, 456, 482, 489, 508, 581, 598, 608, 625, 642, 662, 686, 745, 762, 768, 790, 818, 829, 861, 897, 901, 924, 948, 952, 962, 980, 988, 1009, 1030, 1044, 1058, 1094, 1099, 1133, 1148, 1157, 1172, 1185, 1192, 1200, 1203, 1213, 1225, 1235, 1237, 1248, 1252, 1269, 1278, 1289, 1304, 1309, 1323, 1332, 1352, 1361, 1406, 1417, 1429, 1463, 1470, 1481, 1488, 1497, 1503, 1505, 1507, 1510, 1601, 1644, 1760, 2986, 2999, 3032, 3055, 3065, 3067, 3069, 3069, 3096, 3118, 3131, 3141, 3154, 3185, 3197, 3239, 3695, 3791
Zero-point energy: 8.569 eV
Entropy at 298.15 K (vibrations below 60 cm^-1 counted as 60): 566.6 J/(mol K)
Rotational constants (GHz): 0.502, 0.222, 0.186

## COC(=O)[C@@H]1C[C@H]2CCCC[C@H]21, C10H16O2

28
COC(=O)[C@@H]1C[C@H]2CCCC[C@H]21
H -1.208 1.857 0.907
H 0.112 0.499 2.453
O 2.414 -1.002 -1.846
H 2.017 -0.823 1.737
H -2.717 -0.548 2.026
H -2.518 -0.476 -0.550
C -1.978 0.255 2.110
C -0.146 -1.271 1.248
C 1.360 -1.134 0.927
C -0.595 -0.332 2.367
C -1.656 0.177 -0.379
H 0.974 0.935 0.260
H 1.690 0.181 -4.052
H -0.422 -1.516 -0.886
H -2.280 0.881 2.950
H 1.766 -2.019 0.442
H -0.520 -2.279 1.425
C 1.722 -0.102 -1.440
C -1.963 1.069 0.820
C 0.996 -0.080 -0.135
H -0.562 -0.863 3.320
C 2.052 1.020 -3.463
H -2.920 1.569 0.667
C -0.435 -0.697 -0.164
H -1.527 0.773 -1.286
H 3.134 0.959 -3.388
O 1.460 1.006 -2.160
H 1.751 1.960 -3.910

Vibrational wavenumbers, cm⁻¹: 22, 73, 92, 154, 159, 176, 236, 281, 304, 345, 367, 421, 436, 480, 603, 618, 690, 778, 791, 811, 832, 872, 910, 923, 948, 963, 971, 1007, 1021, 1057, 1071, 1086, 1113, 1120, 1157, 1174, 1185, 1207, 1219, 1229, 1234, 1242, 1263, 1273, 1305, 1317, 1346, 1360, 1375, 1384, 1395, 1397, 1412, 1478, 1483, 1494, 1496, 1496, 1499, 1508, 1509, 1790, 3014, 3017, 3019, 3024, 3049, 3062, 3064, 3065, 3070, 3078, 3079, 3083, 3098, 3135, 3145, 3176
Zero-point energy: 6.766 eV
Entropy at 298.15 K (vibrations below 60 cm^-1 counted as 60): 440.1 J/(mol K)
Rotational constants (GHz): 1.860, 0.587, 0.491

## COC(=O)[C@@H]1C[C@@H]2CCCC[C@@H]2[C@@H](Br)[C@@H]1C=O, C13H19BrO3

36
COC(=O)[C@@H]1C[C@@H]2CCCC[C@@H]2[C@@H](Br)[C@@H]1C=O
H 1.891 -2.505 -2.599
C -0.252 0.090 -1.779
C 0.235 1.630 0.222
H 0.189 -1.132 0.736
C 1.696 1.327 0.483
H -1.971 -2.720 -0.724
H -1.493 -1.210 1.192
H 0.693 2.031 -1.851
Br -1.693 2.564 -1.660
H 0.525 3.269 4.450
H -0.577 1.945 4.925
H -0.131 -3.838 -1.985
C -0.402 0.852 2.547
H -0.692 0.154 -2.778
H 1.740 -0.020 -2.603
O 2.100 0.650 1.395
C 1.105 -0.609 -1.937
C -1.335 -2.149 -1.402
C 0.271 2.226 4.306
C 0.921 -2.020 -2.487
H 2.403 1.812 -0.215
C 0.014 -2.838 -1.575
H 0.498 -2.965 -0.604
H 0.474 -1.961 -3.484
O -0.503 -0.066 3.317
C -0.073 1.518 -1.272
H -2.193 -0.244 -0.957
O -0.061 2.098 2.919
H 0.135 2.684 0.500
C -0.715 0.784 1.069
H -1.843 -2.127 -2.371
H 1.116 1.586 4.544
C -1.207 -0.714 -0.887
H 1.625 -0.677 -0.979
H -1.709 1.233 0.963
C -0.781 -0.658 0.579

Vibrational wavenumbers, cm⁻¹: 55, 60, 95, 99, 104, 115, 135, 158, 175, 185, 204, 214, 258, 275, 289, 327, 352, 368, 385, 429, 455, 494, 515, 597, 626, 677, 708, 723, 759, 796, 821, 844, 866, 896, 922, 935, 954, 963, 994, 1011, 1030, 1033, 1060, 1071, 1087, 1109, 1118, 1136, 1166, 1183, 1186, 1193, 1202, 1220, 1236, 1245, 1259, 1285, 1290, 1300, 1321, 1336, 1346, 1350, 1364, 1372, 1380, 1384, 1394, 1396, 1407, 1418, 1425, 1478, 1488, 1491, 1496, 1496, 1505, 1509, 1513, 1777, 1803, 2916, 3016, 3021, 3024, 3025, 3032, 3034, 3035, 3038, 3063, 3065, 3071, 3076, 3082, 3083, 3088, 3109, 3149, 3177
Zero-point energy: 8.356 eV
Entropy at 298.15 K (vibrations below 60 cm^-1 counted as 60): 545.9 J/(mol K)
Rotational constants (GHz): 0.423, 0.315, 0.226

## COC(=O)[C@@H]1C[C@@H]2CCCC[C@@H]2[C@@H](Br)[C@H]1C=O, C13H19BrO3

36
COC(=O)[C@@H]1C[C@@H]2CCCC[C@@H]2[C@@H](Br)[C@H]1C=O
C -0.310 1.089 1.005
H -1.089 0.984 -1.667
H -1.781 0.184 2.272
C -1.916 -0.758 0.371
H 2.008 1.050 3.605
H 1.000 1.692 -0.594
H 1.260 0.234 -5.048
C -0.371 0.215 -1.369
C 0.511 0.781 -0.247
C 0.550 1.654 2.137
H -0.379 -1.800 -0.641
H 2.152 1.718 -4.608
H -2.142 -1.075 -2.886
H -2.407 -1.673 0.692
H -0.115 2.054 2.908
H -0.763 -2.034 2.471
H -1.044 1.851 0.727
C 1.458 0.605 2.775
H 1.140 2.493 1.763
H 1.301 -1.348 3.691
C 0.473 -0.116 -2.575
O 0.677 -1.230 -2.991
O 0.991 0.987 -3.132
O -2.542 -2.714 -1.794
C -1.111 -1.027 -0.893
H 0.524 -1.595 1.366
H 2.206 0.266 2.053
C 1.825 0.742 -4.271
C -0.164 -1.194 2.114
C 0.646 -0.591 3.258
H 1.300 0.058 -0.026
C -2.000 -1.650 -1.955
H 2.675 0.126 -3.990
C -1.089 -0.142 1.490
Br -3.436 0.430 -0.060
H -0.037 -0.268 4.050

Vibrational wavenumbers, cm⁻¹: 28, 49, 75, 78, 100, 112, 125, 148, 161, 182, 200, 217, 253, 268, 302, 321, 348, 355, 412, 416, 464, 478, 512, 596, 605, 655, 671, 727, 760, 793, 836, 856, 877, 902, 912, 926, 962, 983, 1003, 1014, 1042, 1050, 1063, 1075, 1096, 1098, 1115, 1148, 1161, 1176, 1185, 1196, 1211, 1214, 1229, 1249, 1270, 1280, 1288, 1303, 1307, 1331, 1336, 1350, 1362, 1371, 1380, 1389, 1390, 1403, 1408, 1417, 1425, 1480, 1488, 1491, 1496, 1497, 1505, 1508, 1513, 1780, 1783, 2942, 3017, 3021, 3024, 3029, 3032, 3034, 3040, 3044, 3054, 3067, 3068, 3075, 3079, 3085, 3094, 3118, 3150, 3183
Zero-point energy: 8.350 eV
Entropy at 298.15 K (vibrations below 60 cm^-1 counted as 60): 553.2 J/(mol K)
Rotational constants (GHz): 0.382, 0.321, 0.224

## COC(=O)[C@@H]1C[C@@H]2CCCC[C@@H]2[C@H](Br)[C@H]1C=O, C13H19BrO3

36
COC(=O)[C@@H]1C[C@@H]2CCCC[C@@H]2[C@H](Br)[C@H]1C=O
C 2.191 -3.388 -2.389
C -0.515 2.959 -1.092
C -0.325 3.320 0.376
H -2.551 2.307 -0.949
H 1.906 -3.619 -3.408
C 0.421 -2.343 2.209
H 1.239 -0.499 1.505
C -0.136 -0.171 -0.942
H 0.466 4.063 0.487
H 0.776 0.431 -0.958
H -0.774 -2.070 -0.163
C -0.871 -0.243 1.868
H -1.244 3.776 0.757
H -1.686 1.597 -2.301
C 0.316 -1.068 1.386
C 1.283 -2.216 -0.589
C 0.101 -1.418 -0.088
H 0.106 2.358 2.263
H 0.434 2.605 -1.504
H -1.765 -0.865 1.836
H -0.791 3.844 -1.668
O 2.267 -2.470 0.061
H 3.114 -2.815 -2.366
H 2.320 -4.297 -1.808
Br -0.669 0.149 3.784
O -0.343 -3.265 2.052
H 0.964 1.680 0.896
C -1.312 0.643 -0.406
C -1.098 1.033 1.069
O 1.111 -2.611 -1.856
H -2.196 -0.003 -0.454
H 1.214 -2.384 2.968
C -1.588 1.887 -1.252
H -0.337 -0.471 -1.971
C 0.000 2.086 1.213
H -2.029 1.480 1.434

Vibrational wavenumbers, cm⁻¹: 28, 61, 68, 78, 102, 115, 136, 152, 164, 192, 205, 220, 233, 249, 290, 327, 341, 352, 384, 407, 466, 494, 498, 601, 606, 676, 732, 747, 764, 792, 833, 858, 876, 893, 898, 933, 954, 970, 1001, 1009, 1040, 1050, 1060, 1078, 1090, 1112, 1132, 1147, 1158, 1174, 1180, 1186, 1211, 1218, 1229, 1257, 1275, 1283, 1289, 1298, 1316, 1337, 1343, 1355, 1360, 1370, 1381, 1388, 1392, 1400, 1409, 1414, 1421, 1480, 1488, 1492, 1496, 1497, 1506, 1508, 1515, 1770, 1781, 2995, 3003, 3019, 3020, 3026, 3030, 3037, 3045, 3053, 3067, 3069, 3078, 3079, 3084, 3092, 3097, 3101, 3151, 3183
Zero-point energy: 8.358 eV
Entropy at 298.15 K (vibrations below 60 cm^-1 counted as 60): 553.9 J/(mol K)
Rotational constants (GHz): 0.426, 0.301, 0.195